# Bonds broken and formed (calculated, isolated molecules, 298.15 K, bond dissociation enthalpies in kJ/mol, ±3 kJ/mol)

O=[N+]([O-])c1ccc(CCc2cccs2)cc1 + O (water) -> OCc1cccs1 (2-hydroxymethylthiophene) + Cc1ccc([N+](=O)[O-])cc1; broken C-C in O=[N+]([O-])c1ccc(CCc2cccs2)cc1 265.8, O-H in O (water) 496.4; formed C-O in OCc1cccs1 (2-hydroxymethylthiophene) 329.6, C-H in Cc1ccc([N+](=O)[O-])cc1 373.6; ΔH 762.2 - 703.2 = 59.0 kJ/mol